Electron affinities of radicals, calculated (isolated molecules, 298.15 K, from a machine-learned potential, ±0.5 kcal/mol):

radical: anion; electron affinity (kcal/mol)
- [NH]c1ncnc2cc(C(F)(F)F)ccc12: [NH-]c1ncnc2cc(C(F)(F)F)ccc12; 75.4
- [CH2]C(=O)c1ccnc(F)n1: [CH2-]C(=O)c1ccnc(F)n1; 58.5
- C1CC(C2CO2)=N[N]1: C1CC(C2CO2)=N[N-]1; 32.2
- CC(C)(C)c1ccccc1C([NH])=O: CC(C)(C)c1ccccc1C([NH-])=O; 72.7